## Proton affinities (computed, isolated molecules, 298.15 K, ±0.02 eV)

### NCOC(=O)C(O)Cc1ccccc1

ion formed: atom; proton affinity (eV)
[NH3+]COC(=O)C(O)Cc1ccccc1: N; 9.466

### NCOC(=O)C(O)c1ccccc1

[NH3+]COC(=O)C(O)c1ccccc1: N; 9.126

### O=C(O)C(O)C(=O)OCBr

O=C(OCBr)C(O)C(O)=[OH+]: O; 8.416
O=C(O)C(O)C(=[OH+])OCBr: O; 8.376
O=C(O)C([OH2+])C(=O)OCBr: O; 8.158
O=C(O)C(O)C(=O)[OH+]CBr: O; 7.619

### O=C(O)C(O)C(=O)OCCc1ccccc1

O=C(O)C(O)C(=[OH+])OCCc1ccccc1: O; 8.857
O=C(OCCc1ccccc1)C(O)C(O)=[OH+]: O; 8.847
O=C(O)C([OH2+])C(=O)OCCc1ccccc1: O; 8.526
O=C([OH2+])C(O)C(=O)OCCc1ccccc1: O; 8.108

### O=C(O)C(O)C(=O)OCCl

O=C(OCCl)C(O)C(O)=[OH+]: O; 8.405
O=C(O)C(O)C(=[OH+])OCCl: O; 8.352
O=C(O)C([OH2+])C(=O)OCCl: O; 8.151

### O=C(O)C(O)C(=O)OC[N+](=O)[O-]

O=C(OC[N+](=O)[O-])C(O)C(O)=[OH+]: O; 8.293
O=C(O)C(O)C(=[OH+])OC[N+](=O)[O-]: O; 8.139
O=C(O)C([OH2+])C(=O)OC[N+](=O)[O-]: O; 8.095
O=C([OH2+])C(O)C(=O)OC[N+](=O)[O-]: O; 7.453

### O=C(O)COC(=O)C(O)Br

O=C(O)COC(=[OH+])C(O)Br: O; 8.299
O=C(OCC(O)=[OH+])C(O)Br: O; 8.264
O=C(O)C[OH+]C(=O)C(O)Br: O; 7.664

### O=C(O)COC(=O)C(O)C(F)(F)F

O=C(O)COC(=[OH+])C(O)C(F)(F)F: O; 8.256
O=C(OCC(O)=[OH+])C(O)C(F)(F)F: O; 8.139
O=C([OH2+])COC(=O)C(O)C(F)(F)F: O; 7.373
O=C(O)C[OH+]C(=O)C(O)C(F)(F)F: O; 7.333

### O=C(O)COC(=O)C(O)C1CC1

O=C(O)COC(=[OH+])C(O)C1CC1: O; 8.788
O=C(O)COC(=O)C([OH2+])C1CC1: O; 8.615
O=C(OCC(O)=[OH+])C(O)C1CC1: O; 8.506
O=C(O)C[OH+]C(=O)C(O)C1CC1: O; 8.101

### O=C(O)COC(=O)C(O)O

O=C(O)COC(=O)C(O)[OH2+]: O; 8.542
O=C(OCC(O)=[OH+])C(O)O: O; 8.525
O=C(O)COC(=[OH+])C(O)O: O; 8.491
O=C(O)C[OH+]C(=O)C(O)O: O; 7.833

### O=C(O)COC(=O)C(O)S

O=C(O)COC(=[OH+])C(O)S: O; 8.567
O=C(O)COC(=O)C([OH2+])S: O; 8.450
O=C(OCC(O)=[OH+])C(O)S: O; 8.360
O=C(O)COC(=O)C(O)[SH2+]: S; 8.045
O=C(O)C[OH+]C(=O)C(O)S: O; 7.776

### O=C(O)COC(=O)C(O)[N+](=O)[O-]

O=C(OCC(O)=[OH+])C(O)[N+](=O)[O-]: O; 8.313
O=C(O)COC(=[OH+])C(O)[N+](=O)[O-]: O; 8.115
O=C(O)C[OH+]C(=O)C(O)[N+](=O)[O-]: O; 7.439